Deprotonation enthalpies (computed, isolated molecules, 298.15 K, from a machine-learned potential, ±0.02 eV):

**CC(=CCC#N)C(C)C**

ion formed: atom; deprotonation enthalpy (eV)
CC(=C[CH-]C#N)C(C)C: C; 15.414

**NCC(O)CC(=O)O**

NCC(O)CC(=O)[O-]: O; 14.491
NCC(O)[CH-]C(=O)O: C; 15.471

**C=C(C)COC(C)=O**

C=C(C)COC([CH2-])=O: C; 16.001

**C#CCn1nnc(F)n1**

[C-]#CCn1nnc(F)n1: C; 15.741

**O=C(CCl)OCCl**

O=C([CH-]Cl)OCCl: C; 15.212

**NC(=O)C(F)Cl**

[NH-]C(=O)C(F)Cl: N; 15.152
NC(=O)[C-](F)Cl: C; 15.944

**COC1CCCNCC1**

COC1CCC[N-]CC1: N; 16.808

**C=CCC=[O+][O-]**

C=C[CH-]C=[O+][O-]: C; 14.252